## Computed geometry of OCC[C@@]12CCC[C@H]1CCN[C@H]2NCc1ccccc1, C17H26N2O (isolated molecules, Å, at the energy minimum)

Rotational constants (GHz): 0.495, 0.243, 0.230

46
OCC[C@@]12CCC[C@H]1CCN[C@H]2NCc1ccccc1
O -2.6387 -2.4995 0.4362
C -1.3085 -2.9405 0.6093
C -0.3719 -2.4952 -0.5100
C 0.2129 -1.0695 -0.4506
C 1.2477 -0.9758 0.6817
C 2.5108 -1.6829 0.1309
C 2.3583 -1.7028 -1.4092
C 1.1452 -0.8160 -1.6645
C 0.4253 -0.8971 -2.9961
C -0.7444 0.0942 -2.9718
N -1.5879 0.0083 -1.7809
C -0.8264 0.0664 -0.5385
N -1.8266 0.1306 0.5273
C -1.3687 0.6139 1.8289
C -0.6555 1.9496 1.8322
C -1.1426 3.0288 1.0945
C -0.4897 4.2554 1.1149
C 0.6617 4.4220 1.8788
C 1.1534 3.3547 2.6204
C 0.4982 2.1273 2.5921
H -2.5932 -1.5308 0.5414
H -1.3481 -4.0295 0.6127
H -0.9195 -2.6316 1.5872
H 0.4728 -3.1889 -0.5239
H -0.9076 -2.6598 -1.4461
H 0.9122 -1.4251 1.6158
H 1.4636 0.0763 0.8817
H 3.4118 -1.1528 0.4353
H 2.5923 -2.6943 0.5270
H 3.2445 -1.3270 -1.9188
H 2.1828 -2.7145 -1.7765
H 1.4877 0.2221 -1.5510
H 1.1007 -0.6434 -3.8166
H 0.0657 -1.9114 -3.1809
H -0.3420 1.1102 -3.0097
H -1.3837 -0.0309 -3.8448
H -2.1196 -0.8559 -1.7917
H -0.2483 1.0014 -0.5729
H -2.5558 0.7400 0.1733
H -0.7178 -0.1357 2.2760
H -2.2533 0.6751 2.4656
H -2.0325 2.9113 0.4883
H -0.8773 5.0802 0.5339
H 1.1722 5.3743 1.8916
H 2.0487 3.4738 3.2144
H 0.8908 1.2950 3.1631